Calculated positions (Å), displacements from the relaxed shape (Å), forces (eV/Å, ±0.009) and work on the way back, half of force times distance (eV), distorted molecules. Atoms in the order of the SMILES, hydrogens last

## N#C[C@H]1C(=O)NC(=O)[C@@H]1C(=O)O

atom	x (Å)	y (Å)	z (Å)	dx (Å)	dy (Å)	dz (Å)	Fx (eV/Å)	Fy (eV/Å)	Fz (eV/Å)	work (eV)
N1	-0.10	1.18	-3.17	-0.05	-0.03	0.03	-0.01	0.30	-0.31	0.01
C2	-0.22	0.57	-2.20	-0.06	0.02	0.06	0.15	0.44	-0.81	0.02
C3	-0.31	-0.22	-1.02	-0.02	0.01	0.02	0.57	-1.37	-0.38	0.02
C4	0.64	-1.41	-1.07	0.02	0.07	-0.03	0.64	-2.55	0.32	0.09
O5	0.80	-2.24	-1.94	0.05	0.03	-0.01	-0.35	1.18	0.29	-0.01
N6	1.21	-1.53	0.20	-0.01	0.00	0.00	0.65	0.31	1.01	0.00
C7	0.99	-0.42	1.10	0.04	0.04	0.07	-2.58	-2.99	-8.41	0.41
O8	1.39	-0.42	2.15	0.05	-0.08	-0.01	2.12	1.22	6.60	0.03
C9	0.11	0.47	0.20	0.01	-0.06	-0.03	-0.72	3.72	3.54	0.17
C10	-1.13	0.94	1.06	-0.03	-0.01	0.01	0.35	-0.55	0.70	0.00
O11	-2.17	0.32	1.02	0.00	-0.08	0.01	0.85	1.18	0.04	0.05
O12	-0.82	1.96	1.94	0.00	-0.03	0.11	0.57	-1.20	-1.88	0.09
H13	-1.33	-0.58	-0.94	-0.02	0.01	0.00	-0.25	-0.32	0.23	0.00
H14	1.82	-2.30	0.56	0.02	0.00	0.08	-0.86	0.85	-1.07	0.05
H15	0.75	1.35	0.03	0.03	-0.05	0.01	-0.32	-0.09	-0.21	0.00
H16	-1.59	2.26	2.40	0.01	0.09	0.03	-0.81	-0.12	0.34	0.00

Sum of the work: 0.93 eV. Energy above the relaxed shape: 0.91 eV

## CC(C)(C)/C=C\C=C/S(C)(=O)=O

atom	x (Å)	y (Å)	z (Å)	dx (Å)	dy (Å)	dz (Å)	Fx (eV/Å)	Fy (eV/Å)	Fz (eV/Å)	work (eV)
C1	0.98	-1.39	-2.14	-0.05	0.02	-0.03	1.68	-2.66	1.62	0.09
C2	-0.07	-1.79	-1.10	0.05	-0.08	0.04	-3.08	3.08	-1.38	0.23
C3	0.46	-2.35	0.19	0.05	0.03	0.06	-1.91	-3.52	-1.62	0.15
C4	-1.13	-2.76	-1.82	-0.05	-0.08	0.00	3.37	0.30	3.59	0.10
C5	-0.88	-0.43	-0.81	0.01	0.01	0.01	-1.49	-2.99	-1.32	0.03
C6	-0.47	0.66	-0.21	0.03	-0.03	-0.01	-1.86	1.78	0.56	0.06
C7	0.78	0.95	0.33	-0.05	0.00	0.00	4.77	-0.24	1.03	0.12
C8	1.25	2.03	1.06	0.04	0.00	0.03	-2.66	-0.55	-1.41	0.07
S9	0.24	3.41	1.52	0.06	0.03	0.03	-3.43	-2.73	-2.70	0.18
C10	-0.74	2.69	2.82	0.03	-0.04	-0.01	-2.53	2.91	-1.97	0.09
O11	1.11	4.42	1.96	0.07	0.03	-0.05	1.29	1.70	1.11	-0.04
O12	-0.76	3.67	0.47	-0.02	-0.01	0.04	1.52	-0.07	1.18	-0.01
H13	1.45	-2.43	-2.35	-0.07	-0.09	0.04	-0.10	1.75	-0.34	0.08
H14	1.73	-0.72	-1.70	-0.05	0.03	-0.02	0.04	-0.36	-0.04	0.01
H15	0.65	-0.91	-3.02	0.00	0.03	0.00	-0.80	0.10	-0.85	0.00
H16	1.12	-1.71	0.65	-0.02	0.05	0.00	1.51	1.00	1.10	-0.01
H17	0.92	-3.36	-0.15	0.02	-0.04	-0.02	-0.36	1.47	1.19	0.04
H18	-0.44	-2.56	0.86	-0.04	0.04	0.04	1.22	0.15	-0.53	0.03
H19	-1.39	-2.28	-2.67	0.10	-0.03	0.07	-1.31	1.29	-2.64	0.18
H20	-1.91	-2.96	-1.13	0.01	-0.04	0.03	-0.57	-0.38	0.00	0.00
H21	-0.50	-3.60	-2.05	0.07	0.01	0.03	-0.32	-0.90	-0.21	0.02
H22	-1.98	-0.41	-1.15	-0.05	0.04	-0.01	1.78	-0.23	0.46	0.05
H23	-1.21	1.43	-0.07	0.01	-0.05	0.02	-0.09	0.25	-0.12	0.01
H24	1.60	0.18	0.11	0.00	-0.04	-0.03	-1.23	1.24	0.47	0.03
H25	2.23	2.19	1.38	0.01	0.04	-0.01	1.63	-0.25	0.34	0.00
H26	-0.15	2.48	3.60	-0.05	0.04	-0.03	2.03	-1.08	2.84	0.11
H27	-1.42	3.55	3.10	0.00	0.01	-0.06	0.60	-0.89	-0.14	0.00
H28	-1.37	1.88	2.47	-0.01	0.00	-0.01	0.33	-0.16	-0.21	0.00

Sum of the work: 1.62 eV. Energy above the relaxed shape: 1.62 eV

## CCCC=N

atom	x (Å)	y (Å)	z (Å)	dx (Å)	dy (Å)	dz (Å)	Fx (eV/Å)	Fy (eV/Å)	Fz (eV/Å)	work (eV)
C1	0.50	-1.00	-1.68	0.03	0.02	0.01	-1.81	-0.77	-1.50	0.04
C2	0.33	0.10	-0.69	0.00	-0.02	0.01	-0.10	2.95	-0.59	0.03
C3	-0.31	-0.33	0.59	0.02	0.00	0.00	-1.64	-0.05	0.12	0.02
C4	-0.49	0.74	1.62	0.02	0.00	0.00	-0.06	-0.26	0.01	0.00
N5	-0.14	1.95	1.42	0.00	0.01	0.01	-0.05	-0.04	-0.28	0.00
H6	1.08	-1.81	-1.29	0.00	0.02	-0.02	0.61	-0.60	0.34	0.01
H7	-0.51	-1.46	-1.95	-0.01	-0.02	0.00	1.17	0.57	0.30	0.01
H8	0.94	-0.67	-2.62	0.00	0.02	-0.01	-0.03	-0.04	0.27	0.00
H9	1.33	0.57	-0.49	0.03	0.02	-0.02	-0.82	-0.36	0.00	0.02
H10	-0.29	0.96	-1.15	-0.03	0.03	-0.02	1.04	-1.42	0.71	0.04
H11	0.28	-1.12	1.02	0.03	0.02	-0.03	0.06	-0.57	0.33	0.01
H12	-1.37	-0.74	0.40	-0.06	0.03	0.01	1.51	0.33	0.21	0.04
H13	-0.96	0.42	2.56	0.01	-0.01	0.00	0.06	0.05	-0.20	0.00
H14	-0.40	2.52	2.21	-0.05	0.00	-0.01	0.08	0.20	0.27	0.00

Sum of the work: 0.23 eV. Energy above the relaxed shape: 0.24 eV